Heats of reaction (calculated, gas phase, 298.15 K, ±3 kJ/mol)

reaction: reaction enthalpy (kJ/mol); ΔG (kJ/mol); log10 K
CC(OS(C)(=O)=O)C1CO1 + water (O) ⇌ CC(O)C1CO1 + CS(=O)(=O)O: 14; 7; -1.2
CC(OS(C)(=O)=O)C1CO1 + methane (C) ⇌ ethane (CC) + CS(=O)(=O)OCC1CO1: 34; 29; -5.0
CC(OS(C)(=O)=O)C1CO1 + chlorine (ClCl) ⇌ CC(OS(C)(=O)=O)C1OC1Cl + hydrogen chloride (Cl): -124; -122; 21.3
CC(OS(C)(=O)=O)C1CO1 + ammonia (N) ⇌ CC(N)C1CO1 + CS(=O)(=O)O: 8; 1; -0.3
CC(OS(C)(=O)=O)C1CO1 + water (O) ⇌ CC(OS(C)(=O)=O)C(O)CO: -96; -49; 8.6
CC(OS(C)(=O)=O)C1CO1 + chlorine (ClCl) ⇌ CC(OS(C)(=O)=O)C1(Cl)CO1 + hydrogen chloride (Cl): -126; -122; 21.4
CC(OS(C)(=O)=O)C1CO1 + methane (C) ⇌ methyloxirane (CC1CO1) + CCOS(C)(=O)=O: 25; 11; -2.0
CC(OS(C)(=O)=O)S(C)=O + ammonia (N) ⇌ CC(N)S(C)=O + CS(=O)(=O)O: -6; -14; 2.5
CC(OS(C)(=O)=O)S(C)=O + water (O) ⇌ CC(O)S(C)=O + CS(=O)(=O)O: 1; -6; 1.1
CC(OS(C)(=O)=O)S(C)=O + methane (C) ⇌ ethane (CC) + CS(=O)COS(C)(=O)=O: 31; 28; -4.8
CC(OS(C)(=O)=O)S(C)=O + chlorine (ClCl) ⇌ CS(=O)C(C)(Cl)OS(C)(=O)=O + hydrogen chloride (Cl): -103; -99; 17.4
CC(OS(C)(=O)=O)S(C)=O + chlorine (ClCl) ⇌ CS(=O)C(CCl)OS(C)(=O)=O + hydrogen chloride (Cl): -99; -97; 17.0
CC(OS(C)(=O)=O)[Si](C)(C)C + chlorine (ClCl) ⇌ C[Si](C)(C)C(CCl)OS(C)(=O)=O + hydrogen chloride (Cl): -120; -115; 20.1
CC(OS(C)(=O)=O)[Si](C)(C)C + chlorine (ClCl) ⇌ CC(Cl)(OS(C)(=O)=O)[Si](C)(C)C + hydrogen chloride (Cl): -122; -115; 20.2
CC(OS(C)(=O)=O)[Si](C)(C)C + ammonia (N) ⇌ CC(N)[Si](C)(C)C + CS(=O)(=O)O: 13; 7; -1.2
CC(OS(C)(=O)=O)[Si](C)(C)C + methane (C) ⇌ ethane (CC) + C[Si](C)(C)COS(C)(=O)=O: 21; 16; -2.8
CC(OS(C)(=O)=O)[Si](C)(C)C + water (O) ⇌ CC(O)[Si](C)(C)C + CS(=O)(=O)O: 27; 19; -3.3
CC(OS(C)(=O)=O)c1ccc(N)cc1 + chlorine (ClCl) ⇌ CC(Cl)(OS(C)(=O)=O)c1ccc(N)cc1 + hydrogen chloride (Cl): -108; -104; 18.3
CC(OS(C)(=O)=O)c1ccc(N)cc1 + nitric acid (O[N+](=O)[O-]) ⇌ CC(OS(C)(=O)=O)c1ccc(N)c([N+](=O)[O-])c1 + water (O): -126; -119; 20.8
CC(OS(C)(=O)=O)c1ccc(N)cc1 + methane (C) ⇌ CCOS(C)(=O)=O + Cc1ccc(N)cc1: 32; 14; -2.4
CC(OS(C)(=O)=O)c1ccc(N)cc1 + water (O) ⇌ CC(O)c1ccc(N)cc1 + CS(=O)(=O)O: 26; 15; -2.7
CC(OS(C)(=O)=O)c1ccc(N)cc1 + methane (C) ⇌ ethane (CC) + CS(=O)(=O)OCc1ccc(N)cc1: 28; 23; -4.1
CC(OS(C)(=O)=O)c1ccc(N)cc1 + nitric acid (O[N+](=O)[O-]) ⇌ CC(OS(C)(=O)=O)c1ccc(N)cc1[N+](=O)[O-] + water (O): -111; -103; 18.1
CC(OS(C)(=O)=O)c1ccc(N)cc1 + ammonia (N) ⇌ CC(N)c1ccc(N)cc1 + CS(=O)(=O)O: 18; 8; -1.4
CC(OS(C)(=O)=O)c1ccc(N)cc1 + chlorine (ClCl) ⇌ CC(OS(C)(=O)=O)c1ccc(N)c(Cl)c1 + hydrogen chloride (Cl): -126; -122; 21.4
CC(OS(C)(=O)=O)c1ccco1 + nitric acid (O[N+](=O)[O-]) ⇌ CC(OS(C)(=O)=O)c1ccc([N+](=O)[O-])o1 + water (O): -100; -94; 16.6
CC(OS(C)(=O)=O)c1ccco1 + chlorine (ClCl) ⇌ CS(=O)(=O)OC(CCl)c1ccco1 + hydrogen chloride (Cl): -103; -102; 17.9
CC(OS(C)(=O)=O)c1ccco1 + nitric acid (O[N+](=O)[O-]) ⇌ CC(OS(C)(=O)=O)c1occc1[N+](=O)[O-] + water (O): -107; -99; 17.4
CC(OS(C)(=O)=O)c1ccco1 + chlorine (ClCl) ⇌ CC(OS(C)(=O)=O)c1occc1Cl + hydrogen chloride (Cl): -100; -99; 17.3
CC(OS(C)(=O)=O)c1ccco1 + chlorine (ClCl) ⇌ CC(Cl)(OS(C)(=O)=O)c1ccco1 + hydrogen chloride (Cl): -100; -97; 17.0
CC(OS(C)(=O)=O)c1ccco1 + methane (C) ⇌ CCOS(C)(=O)=O + 2-methylfuran (Cc1ccco1): 21; 5; -0.9
CC(OS(C)(=O)=O)c1ccco1 + water (O) ⇌ CC(O)c1ccco1 + CS(=O)(=O)O: 22; 12; -2.1
CC(OS(C)(=O)=O)c1ccco1 + chlorine (ClCl) ⇌ CC(OS(C)(=O)=O)c1ccc(Cl)o1 + hydrogen chloride (Cl): -106; -104; 18.3
CC(OS(C)(=O)=O)c1ccncc1 + nitric acid (O[N+](=O)[O-]) ⇌ CC(OS(C)(=O)=O)c1ccnc([N+](=O)[O-])c1 + water (O): -120; -113; 19.8
CC(OS(C)(=O)=O)c1ccncc1 + ammonia (N) ⇌ CC(N)c1ccncc1 + CS(=O)(=O)O: 2; -6; 1.1
CC(OS(C)(=O)=O)c1ccncc1 + water (O) ⇌ CC(O)c1ccncc1 + CS(=O)(=O)O: 12; 4; -0.6
CC(OS(C)(=O)=O)c1ccncc1 + chlorine (ClCl) ⇌ CS(=O)(=O)OC(CCl)c1ccncc1 + hydrogen chloride (Cl): -115; -112; 19.6
CC(OS(C)(=O)=O)c1ccncc1 + chlorine (ClCl) ⇌ CC(OS(=O)(=O)CCl)c1ccncc1 + hydrogen chloride (Cl): -98; -93; 16.3
CC(OS(C)(=O)=O)c1ccncc1 + methane (C) ⇌ CCOS(C)(=O)=O + Cc1ccncc1: 14; -2; 0.4
CC(OS(C)(=O)=O)c1ccncc1 + chlorine (ClCl) ⇌ CC(OS(C)(=O)=O)c1ccncc1Cl + hydrogen chloride (Cl): -120; -116; 20.4
CC(OS(C)(=O)=O)c1ccncc1 + chlorine (ClCl) ⇌ CC(OS(C)(=O)=O)c1ccnc(Cl)c1 + hydrogen chloride (Cl): -128; -125; 21.9
CCCCOS(C)(=O)=O + methane (C) ⇌ ethane (CC) + CCCOS(C)(=O)=O: 11; 8; -1.3
CCCCOS(C)(=O)=O + water (O) ⇌ 1-butanol (CCCCO) + CS(=O)(=O)O: 22; 16; -2.8
CCCCOS(C)(=O)=O + methane (C) ⇌ butane (CCCC) + methyl methanesulfonate (COS(C)(=O)=O): 25; 17; -2.9
CCCCOS(C)(=O)=O + chlorine (ClCl) ⇌ CC(Cl)CCOS(C)(=O)=O + hydrogen chloride (Cl): -132; -127; 22.2
CCCCOS(C)(=O)=O + ammonia (N) ⇌ CCCCN + CS(=O)(=O)O: 11; 5; -0.8
CCCCOS(C)(=O)=O + chlorine (ClCl) ⇌ CCCC(Cl)OS(C)(=O)=O + hydrogen chloride (Cl): -133; -127; 22.2
COC(C)OS(C)(=O)=O + ammonia (N) ⇌ COC(C)N + CS(=O)(=O)O: 13; 7; -1.2
COC(C)OS(C)(=O)=O + chlorine (ClCl) ⇌ COC(CCl)OS(C)(=O)=O + hydrogen chloride (Cl): -106; -104; 18.1
COC(C)OS(C)(=O)=O + chlorine (ClCl) ⇌ CC(OCCl)OS(C)(=O)=O + hydrogen chloride (Cl): -128; -124; 21.8
COC(C)OS(C)(=O)=O + methane (C) ⇌ ethane (CC) + COCOS(C)(=O)=O: 33; 30; -5.3
COC(C)OS(C)(=O)=O + water (O) ⇌ COC(C)O + CS(=O)(=O)O: 11; 5; -0.9
COc1ccc(C(C)OS(C)(=O)=O)cc1 + chlorine (ClCl) ⇌ COc1ccc(C(C)OS(C)(=O)=O)c(Cl)c1 + hydrogen chloride (Cl): -117; -115; 20.1
COc1ccc(C(C)OS(C)(=O)=O)cc1 + nitric acid (O[N+](=O)[O-]) ⇌ COc1ccc(C(C)OS(C)(=O)=O)c([N+](=O)[O-])c1 + water (O): -108; -100; 17.4
COc1ccc(C(C)OS(C)(=O)=O)cc1 + methane (C) ⇌ ethane (CC) + COc1ccc(COS(C)(=O)=O)cc1: 28; 24; -4.1
COc1ccc(C(C)OS(C)(=O)=O)cc1 + water (O) ⇌ COc1ccc(C(C)O)cc1 + CS(=O)(=O)O: 25; 14; -2.5
COc1ccc(C(C)OS(C)(=O)=O)cc1 + nitric acid (O[N+](=O)[O-]) ⇌ COc1ccc(C(C)OS(C)(=O)=O)cc1[N+](=O)[O-] + water (O): -95; -90; 15.8
COc1ccc(C(C)OS(C)(=O)=O)cc1 + chlorine (ClCl) ⇌ COc1ccc(C(C)OS(C)(=O)=O)cc1Cl + hydrogen chloride (Cl): -106; -105; 18.4
COc1ccc(C(C)OS(C)(=O)=O)cc1 + chlorine (ClCl) ⇌ COc1ccc(C(C)OS(=O)(=O)CCl)cc1 + hydrogen chloride (Cl): -94; -90; 15.8
COc1ccc(C(C)OS(C)(=O)=O)cc1 + ammonia (N) ⇌ COc1ccc(C(C)N)cc1 + CS(=O)(=O)O: 17; 6; -1.1
CP(C)CCOS(C)(=O)=O + methane (C) ⇌ CCOS(C)(=O)=O + CP(C)C: 5; -5; 0.8
CP(C)CCOS(C)(=O)=O + ammonia (N) ⇌ CP(C)CCN + CS(=O)(=O)O: 8; 1; -0.1
CP(C)CCOS(C)(=O)=O + chlorine (ClCl) ⇌ CP(C)CC(Cl)OS(C)(=O)=O + hydrogen chloride (Cl): -125; -120; 21.1
CP(C)CCOS(C)(=O)=O + chlorine (ClCl) ⇌ CP(CCl)CCOS(C)(=O)=O + hydrogen chloride (Cl): -114; -110; 19.3
CP(C)CCOS(C)(=O)=O + water (O) ⇌ CP(C)CCO + CS(=O)(=O)O: 17; 10; -1.7
CP(C)CCOS(C)(=O)=O + methane (C) ⇌ CCP(C)C + methyl methanesulfonate (COS(C)(=O)=O): 24; 11; -2.0
CS(=O)(=O)OCCB(O)O + water (O) ⇌ CS(=O)(=O)O + OCCB(O)O: 10; 1; -0.2
CS(=O)(=O)OCCB(O)O + ammonia (N) ⇌ NCCB(O)O + CS(=O)(=O)O: -9; -16; 2.8
CS(=O)(=O)OCCB(O)O + chlorine (ClCl) ⇌ O=S(=O)(CCl)OCCB(O)O + hydrogen chloride (Cl): -92; -93; 16.3
CS(=O)(=O)OCCB(O)O + chlorine (ClCl) ⇌ CS(=O)(=O)OC(Cl)CB(O)O + hydrogen chloride (Cl): -136; -134; 23.6
CS(=O)(=O)OCCB(O)O + methane (C) ⇌ CCB(O)O + methyl methanesulfonate (COS(C)(=O)=O): 29; 13; -2.3
CS(=O)(=O)OCCB(O)O + methane (C) ⇌ CB(O)O + CCOS(C)(=O)=O: 5; -12; 2.1
CS(=O)(=O)OCCBr + ammonia (N) ⇌ NCCBr + CS(=O)(=O)O: -3; -8; 1.3
CS(=O)(=O)OCCBr ⇌ C=COS(C)(=O)=O + hydrogen bromide (Br): 70; 24; -4.2
CS(=O)(=O)OCCBr + chlorine (ClCl) ⇌ CS(=O)(=O)OCC(Cl)Br + hydrogen chloride (Cl): -108; -103; 18.1
CS(=O)(=O)OCCBr + methane (C) ⇌ bromoethane (CCBr) + methyl methanesulfonate (COS(C)(=O)=O): 15; 5; -0.9
CS(=O)(=O)OCCBr + hydrogen chloride (Cl) ⇌ CS(=O)(=O)OCCCl + hydrogen bromide (Br): 10; 10; -1.7
CS(=O)(=O)OCCBr + chlorine (ClCl) ⇌ O=S(=O)(CCl)OCCBr + hydrogen chloride (Cl): -94; -91; 15.9
CS(=O)(=O)OCCBr + methane (C) ⇌ bromomethane (CBr) + CCOS(C)(=O)=O: 8; 1; -0.2
CS(=O)(=O)OCCBr + ammonia (N) ⇌ CS(=O)(=O)OCCN + hydrogen bromide (Br): 12; 16; -2.8